# Effects of one substituent, calculated (gas phase, 298.15 K, from a machine-learned potential, ±0.5 kcal/mol)

## Oxime formation with NO

{"substituent": "nitro", "molecule": "O=CCC(O)[N+](=O)[O-]", "product": "O=[N+]([O-])C(O)CC=NO + O", "reaction_enthalpy_kcal_per_mol": -13.7}
{"substituent": "cyano", "molecule": "N#CC(O)CC=O", "product": "N#CC(O)CC=NO + O", "reaction_enthalpy_kcal_per_mol": -13.5}
{"substituent": "mercapto", "molecule": "O=CCC(O)S", "product": "ON=CCC(O)S + O", "reaction_enthalpy_kcal_per_mol": -13.1}
{"substituent": "4-nitrophenyl", "molecule": "O=CCC(O)c1ccc([N+](=O)[O-])cc1", "product": "O=[N+]([O-])c1ccc(C(O)CC=NO)cc1 + O", "reaction_enthalpy_kcal_per_mol": -13.0}
{"substituent": "phenoxy", "molecule": "O=CCC(O)Oc1ccccc1", "product": "ON=CCC(O)Oc1ccccc1 + O", "reaction_enthalpy_kcal_per_mol": -13.0}
{"substituent": "4-cyanophenyl", "molecule": "N#Cc1ccc(C(O)CC=O)cc1", "product": "N#Cc1ccc(C(O)CC=NO)cc1 + O", "reaction_enthalpy_kcal_per_mol": -13.0}
{"substituent": "carboxy", "molecule": "O=CCC(O)C(=O)O", "product": "O=C(O)C(O)CC=NO + O", "reaction_enthalpy_kcal_per_mol": -13.0}
{"substituent": "trifluoromethyl", "molecule": "O=CCC(O)C(F)(F)F", "product": "ON=CCC(O)C(F)(F)F + O", "reaction_enthalpy_kcal_per_mol": -12.9}
{"substituent": "bromo", "molecule": "O=CCC(O)Br", "product": "ON=CCC(O)Br + O", "reaction_enthalpy_kcal_per_mol": -12.9}
{"substituent": "4-pyridyl", "molecule": "O=CCC(O)c1ccncc1", "product": "ON=CCC(O)c1ccncc1 + O", "reaction_enthalpy_kcal_per_mol": -12.9}
{"substituent": "methoxy", "molecule": "COC(O)CC=O", "product": "COC(O)CC=NO + O", "reaction_enthalpy_kcal_per_mol": -12.8}
{"substituent": "fluoro", "molecule": "O=CCC(O)F", "product": "ON=CCC(O)F + O", "reaction_enthalpy_kcal_per_mol": -12.8}
{"substituent": "4-chlorophenyl", "molecule": "O=CCC(O)c1ccc(Cl)cc1", "product": "ON=CCC(O)c1ccc(Cl)cc1 + O", "reaction_enthalpy_kcal_per_mol": -12.8}
{"substituent": "hydroxy", "molecule": "O=CCC(O)O", "product": "ON=CCC(O)O + O", "reaction_enthalpy_kcal_per_mol": -12.8}
{"substituent": "ethynyl", "molecule": "C#CC(O)CC=O", "product": "C#CC(O)CC=NO + O", "reaction_enthalpy_kcal_per_mol": -12.7}
{"substituent": "methylsulfonyl", "molecule": "CS(=O)(=O)C(O)CC=O", "product": "CS(=O)(=O)C(O)CC=NO + O", "reaction_enthalpy_kcal_per_mol": -12.7}
{"substituent": "2-furyl", "molecule": "O=CCC(O)c1ccco1", "product": "ON=CCC(O)c1ccco1 + O", "reaction_enthalpy_kcal_per_mol": -12.7}
{"substituent": "difluoromethyl", "molecule": "O=CCC(O)C(F)F", "product": "ON=CCC(O)C(F)F + O", "reaction_enthalpy_kcal_per_mol": -12.7}
{"substituent": "propynyl", "molecule": "CC#CC(O)CC=O", "product": "CC#CC(O)CC=NO + O", "reaction_enthalpy_kcal_per_mol": -12.7}
{"substituent": "carbamoyl", "molecule": "NC(=O)C(O)CC=O", "product": "NC(=O)C(O)CC=NO + O", "reaction_enthalpy_kcal_per_mol": -12.6}
{"substituent": "methylthio", "molecule": "CSC(O)CC=O", "product": "CSC(O)CC=NO + O", "reaction_enthalpy_kcal_per_mol": -12.6}
{"substituent": "H", "molecule": "O=CCCO", "product": "OCCC=NO + O", "reaction_enthalpy_kcal_per_mol": -12.6}
{"substituent": "isopropenyl", "molecule": "C=C(C)C(O)CC=O", "product": "C=C(C)C(O)CC=NO + O", "reaction_enthalpy_kcal_per_mol": -12.5}
{"substituent": "2-thienyl", "molecule": "O=CCC(O)c1cccs1", "product": "ON=CCC(O)c1cccs1 + O", "reaction_enthalpy_kcal_per_mol": -12.5}
{"substituent": "dimethylamino", "molecule": "CN(C)C(O)CC=O", "product": "CN(C)C(O)CC=NO + O", "reaction_enthalpy_kcal_per_mol": -12.4}
{"substituent": "aminomethyl", "molecule": "NCC(O)CC=O", "product": "NCC(O)CC=NO + O", "reaction_enthalpy_kcal_per_mol": -12.3}
{"substituent": "isopropyl", "molecule": "CC(C)C(O)CC=O", "product": "CC(C)C(O)CC=NO + O", "reaction_enthalpy_kcal_per_mol": -12.3}
{"substituent": "tert-butyl", "molecule": "CC(C)(C)C(O)CC=O", "product": "CC(C)(C)C(O)CC=NO + O", "reaction_enthalpy_kcal_per_mol": -12.3}
{"substituent": "methoxycarbonyl", "molecule": "COC(=O)C(O)CC=O", "product": "COC(=O)C(O)CC=NO + O", "reaction_enthalpy_kcal_per_mol": -12.2}
{"substituent": "methoxymethyl", "molecule": "COCC(O)CC=O", "product": "COCC(O)CC=NO + O", "reaction_enthalpy_kcal_per_mol": -11.9}
{"substituent": "allyl", "molecule": "C=CCC(O)CC=O", "product": "C=CCC(O)CC=NO + O", "reaction_enthalpy_kcal_per_mol": -11.8}
{"substituent": "benzyl", "molecule": "O=CCC(O)Cc1ccccc1", "product": "ON=CCC(O)Cc1ccccc1 + O", "reaction_enthalpy_kcal_per_mol": -11.8}
{"substituent": "acetamido", "molecule": "CC(=O)NC(O)CC=O", "product": "CC(=O)NC(O)CC=NO + O", "reaction_enthalpy_kcal_per_mol": -11.7}
{"substituent": "4-fluorophenyl", "molecule": "O=CCC(O)c1ccc(F)cc1", "product": "ON=CCC(O)c1ccc(F)cc1 + O", "reaction_enthalpy_kcal_per_mol": -11.7}
{"substituent": "vinyl", "molecule": "C=CC(O)CC=O", "product": "C=CC(O)CC=NO + O", "reaction_enthalpy_kcal_per_mol": -11.6}
{"substituent": "4-methylphenyl", "molecule": "Cc1ccc(C(O)CC=O)cc1", "product": "Cc1ccc(C(O)CC=NO)cc1 + O", "reaction_enthalpy_kcal_per_mol": -11.5}
{"substituent": "4-(trifluoromethyl)phenyl", "molecule": "O=CCC(O)c1ccc(C(F)(F)F)cc1", "product": "ON=CCC(O)c1ccc(C(F)(F)F)cc1 + O", "reaction_enthalpy_kcal_per_mol": -11.4}
{"substituent": "cyclobutyl", "molecule": "O=CCC(O)C1CCC1", "product": "ON=CCC(O)C1CCC1 + O", "reaction_enthalpy_kcal_per_mol": -11.1}
{"substituent": "dimethylphosphino", "molecule": "CP(C)C(O)CC=O", "product": "CP(C)C(O)CC=NO + O", "reaction_enthalpy_kcal_per_mol": -10.7}
{"substituent": "dihydroxyboryl", "molecule": "O=CCC(O)B(O)O", "product": "ON=CCC(O)B(O)O + O", "reaction_enthalpy_kcal_per_mol": -9.1}

## Proton affinity

{"substituent": "cyano", "molecule": "N#CCNC(=O)OCC(F)(F)F", "product": "N#CCNC(=[OH+])OCC(F)(F)F", "proton_affinity_kcal_per_mol": 189.2}
{"substituent": "nitro", "molecule": "O=C(NC[N+](=O)[O-])OCC(F)(F)F", "product": "O=[N+]([O-])CNC(=[OH+])OCC(F)(F)F", "proton_affinity_kcal_per_mol": 191.2}
{"substituent": "fluoro", "molecule": "O=C(NCF)OCC(F)(F)F", "product": "[OH+]=C(NCF)OCC(F)(F)F", "proton_affinity_kcal_per_mol": 191.4}
{"substituent": "trifluoromethyl", "molecule": "O=C(NCC(F)(F)F)OCC(F)(F)F", "product": "[OH+]=C(NCC(F)(F)F)OCC(F)(F)F", "proton_affinity_kcal_per_mol": 191.6}
{"substituent": "bromo", "molecule": "O=C(NCBr)OCC(F)(F)F", "product": "[OH+]=C(NCBr)OCC(F)(F)F", "proton_affinity_kcal_per_mol": 193.7}
{"substituent": "chloro", "molecule": "O=C(NCCl)OCC(F)(F)F", "product": "[OH+]=C(NCCl)OCC(F)(F)F", "proton_affinity_kcal_per_mol": 194.4}
{"substituent": "methylthio", "molecule": "CSCNC(=O)OCC(F)(F)F", "product": "CSCNC(=[OH+])OCC(F)(F)F", "proton_affinity_kcal_per_mol": 197.0}
{"substituent": "H", "molecule": "CNC(=O)OCC(F)(F)F", "product": "CNC(=[OH+])OCC(F)(F)F", "proton_affinity_kcal_per_mol": 198.4}
{"substituent": "mercapto", "molecule": "O=C(NCS)OCC(F)(F)F", "product": "[OH+]=C(NCS)OCC(F)(F)F", "proton_affinity_kcal_per_mol": 199.1}
{"substituent": "hydroxy", "molecule": "O=C(NCO)OCC(F)(F)F", "product": "OCNC(=[OH+])OCC(F)(F)F", "proton_affinity_kcal_per_mol": 199.3}
{"substituent": "methyl", "molecule": "CCNC(=O)OCC(F)(F)F", "product": "CCNC(=[OH+])OCC(F)(F)F", "proton_affinity_kcal_per_mol": 199.9}
{"substituent": "ethyl", "molecule": "CCCNC(=O)OCC(F)(F)F", "product": "CCCNC(=[OH+])OCC(F)(F)F", "proton_affinity_kcal_per_mol": 200.6}
{"substituent": "methylsulfonyl", "molecule": "CS(=O)(=O)CNC(=O)OCC(F)(F)F", "product": "CS(=O)(=O)CNC(=[OH+])OCC(F)(F)F", "proton_affinity_kcal_per_mol": 200.6}
{"substituent": "ethynyl", "molecule": "C#CCNC(=O)OCC(F)(F)F", "product": "C#CCNC(=[OH+])OCC(F)(F)F", "proton_affinity_kcal_per_mol": 200.7}
{"substituent": "formyl", "molecule": "O=CCNC(=O)OCC(F)(F)F", "product": "O=CCNC(=[OH+])OCC(F)(F)F", "proton_affinity_kcal_per_mol": 201.1}
{"substituent": "isopropyl", "molecule": "CC(C)CNC(=O)OCC(F)(F)F", "product": "CC(C)CNC(=[OH+])OCC(F)(F)F", "proton_affinity_kcal_per_mol": 201.3}
{"substituent": "cyclopropyl", "molecule": "O=C(NCC1CC1)OCC(F)(F)F", "product": "[OH+]=C(NCC1CC1)OCC(F)(F)F", "proton_affinity_kcal_per_mol": 202.0}
{"substituent": "tert-butyl", "molecule": "CC(C)(C)CNC(=O)OCC(F)(F)F", "product": "CC(C)(C)CNC(=[OH+])OCC(F)(F)F", "proton_affinity_kcal_per_mol": 202.5}
{"substituent": "carboxy", "molecule": "O=C(O)CNC(=O)OCC(F)(F)F", "product": "O=C(O)CNC(=[OH+])OCC(F)(F)F", "proton_affinity_kcal_per_mol": 203.3}
{"substituent": "methoxy", "molecule": "COCNC(=O)OCC(F)(F)F", "product": "COCNC(=[OH+])OCC(F)(F)F", "proton_affinity_kcal_per_mol": 203.3}
{"substituent": "vinyl", "molecule": "C=CCNC(=O)OCC(F)(F)F", "product": "C=CCNC(=[OH+])OCC(F)(F)F", "proton_affinity_kcal_per_mol": 203.6}
{"substituent": "benzyl", "molecule": "O=C(NCCc1ccccc1)OCC(F)(F)F", "product": "[OH+]=C(NCCc1ccccc1)OCC(F)(F)F", "proton_affinity_kcal_per_mol": 204.9}
{"substituent": "acetyl", "molecule": "CC(=O)CNC(=O)OCC(F)(F)F", "product": "CC(=O)CNC(=[OH+])OCC(F)(F)F", "proton_affinity_kcal_per_mol": 205.9}
{"substituent": "phenyl", "molecule": "O=C(NCc1ccccc1)OCC(F)(F)F", "product": "[OH+]=C(NCc1ccccc1)OCC(F)(F)F", "proton_affinity_kcal_per_mol": 206.2}
{"substituent": "acetoxy", "molecule": "CC(=O)OCNC(=O)OCC(F)(F)F", "product": "CC(=O)OCNC(=[OH+])OCC(F)(F)F", "proton_affinity_kcal_per_mol": 207.2}
{"substituent": "methoxycarbonyl", "molecule": "COC(=O)CNC(=O)OCC(F)(F)F", "product": "COC(=O)CNC(=[OH+])OCC(F)(F)F", "proton_affinity_kcal_per_mol": 207.9}
{"substituent": "amino", "molecule": "NCNC(=O)OCC(F)(F)F", "product": "NCNC(=[OH+])OCC(F)(F)F", "proton_affinity_kcal_per_mol": 210.6}
{"substituent": "hydroxymethyl", "molecule": "O=C(NCCO)OCC(F)(F)F", "product": "OCCNC(=[OH+])OCC(F)(F)F", "proton_affinity_kcal_per_mol": 210.7}